Bond strengths of C=CC1CC(=O)N(C(F)(F)F)C1, computed (gas phase, 298.15 K, ±2 kJ/mol):

bond,radicals formed,bond dissociation enthalpy (kJ/mol)
C-F,C=CC1CC(=O)N([C](F)F)C1 + [F],524
C-H,[CH]=CC1CC(=O)N(C(F)(F)F)C1 + [H],467
C-H,C=[C]C1CC(=O)N(C(F)(F)F)C1 + [H],456
C-N,C=CC1C[N]C(=O)C1 + F[C](F)F,424
C-C,[CH]=C + O=C1C[CH]CN1C(F)(F)F,415
C-H,C=CC1[CH]N(C(F)(F)F)C(=O)C1 + [H],400
C-H,C=CC1[CH]C(=O)N(C(F)(F)F)C1 + [H],400
C-H,C=C[C]1CC(=O)N(C(F)(F)F)C1 + [H],350